Conformers, calculated (isolated molecules, atoms numbered as in the SMILES, hydrogens last, from a machine-learned potential, ±0.1 kcal/mol)

COc1c(C(=O)Oc2ncccc2N(C)CCl)c[nH]c1C

| conformer | shape | energy above the lowest (kcal/mol) |
| --- | --- | --- |
| 1 | C1-O2-C3-C4 69°; C3-C4-C5-O6 0°; C4-C5-O7-C8 174°; C5-O7-C8-N9 108°; C12-C13-N14-C15 -24° | 0.00 |
| 2 | C1-O2-C3-C4 -67°; C3-C4-C5-O6 -2°; C4-C5-O7-C8 -174°; C5-O7-C8-N9 -110°; C12-C13-N14-C15 -115° | 0.36 |
| 3 | C1-O2-C3-C4 74°; C3-C4-C5-O6 -7°; C4-C5-O7-C8 -174°; C5-O7-C8-N9 -116°; C12-C13-N14-C15 -80° | 0.47 |
| 4 | C1-O2-C3-C4 -68°; C3-C4-C5-O6 -1°; C4-C5-O7-C8 -176°; C5-O7-C8-N9 74°; C12-C13-N14-C15 -138° | 1.69 |
| 5 | C1-O2-C3-C4 71°; C3-C4-C5-O6 -5°; C4-C5-O7-C8 172°; C5-O7-C8-N9 -75°; C12-C13-N14-C15 141° | 1.73 |

COc1c(C(C)=O)cnc2c1nnn2[Si](C)(C)CF

| conformer | shape | energy above the lowest (kcal/mol) |
| --- | --- | --- |
| 1 | C1-O2-C3-C4 -179°; C3-C4-C5-C6 12°; N13-N14-Si15-C16 -116°; N14-Si15-C18-F19 -178° | 0.00 |
| 2 | C1-O2-C3-C4 178°; C3-C4-C5-C6 17°; N13-N14-Si15-C16 -122°; N14-Si15-C18-F19 -66° | 0.07 |
| 3 | C1-O2-C3-C4 -180°; C3-C4-C5-C6 -19°; N13-N14-Si15-C16 -54°; N14-Si15-C18-F19 66° | 1.25 |
| 4 | C1-O2-C3-C4 -180°; C3-C4-C5-C6 0°; N13-N14-Si15-C16 175°; N14-Si15-C18-F19 68° | 1.29 |
| 5 | C1-O2-C3-C4 -180°; C3-C4-C5-C6 -15°; N13-N14-Si15-C16 42°; N14-Si15-C18-F19 -64° | 1.39 |

COc1c(C(C)C)nc(N(C)C)nc1[C@H](CO)[Si](C)(C)CNN

| conformer | shape | energy above the lowest (kcal/mol) |
| --- | --- | --- |
| 1 | C1-O2-C3-C4 -89°; C3-C4-C5-C6 -114°; N8-C9-N10-C11 -169°; N13-C14-C15-C16 36°; C14-C15-C16-O17 -72°; hydrogen bond O17-H···N13 2.01 Å | 0.00 |
| 2 | C1-O2-C3-C4 -89°; C3-C4-C5-C6 -118°; N8-C9-N10-C11 -164°; N13-C14-C15-C16 35°; C14-C15-C16-O17 54° | 2.97 |
| 3 | C1-O2-C3-C4 -91°; C3-C4-C5-C6 -95°; N8-C9-N10-C11 15°; N13-C14-C15-C16 47°; C14-C15-C16-O17 -71°; hydrogen bond O17-H···N13 2.00 Å | 3.32 |
| 4 | C1-O2-C3-C4 82°; C3-C4-C5-C6 -121°; N8-C9-N10-C11 14°; N13-C14-C15-C16 -138°; C14-C15-C16-O17 57°; hydrogen bond N22-H···N13 2.20 Å | 4.03 |
| 5 | C1-O2-C3-C4 -106°; C3-C4-C5-C6 -62°; N8-C9-N10-C11 -14°; N13-C14-C15-C16 43°; C14-C15-C16-O17 159° | 8.41 |

COc1c(C(F)(F)F)n(CCO)c2ccccc12

| conformer | shape | energy above the lowest (kcal/mol) |
| --- | --- | --- |
| 1 | C1-O2-C3-C4 -98°; C3-C4-C5-F6 -3°; C4-N9-C10-C11 -90°; N9-C10-C11-O12 -66°; C10-C11-O12-H26 69° | 0.00 |
| 2 | C1-O2-C3-C4 97°; C3-C4-C5-F6 111°; C4-N9-C10-C11 -94°; N9-C10-C11-O12 -65°; C10-C11-O12-H26 68° | 0.04 |
| 3 | C1-O2-C3-C4 99°; C3-C4-C5-F6 112°; C4-N9-C10-C11 -94°; N9-C10-C11-O12 -177°; C10-C11-O12-H26 -75° | 1.13 |
| 4 | C1-O2-C3-C4 -170°; C3-C4-C5-F6 -6°; C4-N9-C10-C11 -91°; N9-C10-C11-O12 -66°; C10-C11-O12-H26 69° | 1.45 |
| 5 | C1-O2-C3-C4 -96°; C3-C4-C5-F6 -121°; C4-N9-C10-C11 -91°; N9-C10-C11-O12 -179°; C10-C11-O12-H26 75° | 1.81 |

COc1c(C(F)F)ccc(CSc2ccno2)c1O

| conformer | shape | energy above the lowest (kcal/mol) |
| --- | --- | --- |
| 1 | C1-O2-C3-C4 93°; C3-C4-C5-F6 161°; C9-C10-C11-S12 -98°; C10-C11-S12-C13 61°; C11-S12-C13-C14 -129° | 0.00 |
| 2 | C1-O2-C3-C4 -91°; C3-C4-C5-F6 -159°; C9-C10-C11-S12 -95°; C10-C11-S12-C13 64°; C11-S12-C13-C14 -129° | 0.08 |
| 3 | C1-O2-C3-C4 -93°; C3-C4-C5-F6 78°; C9-C10-C11-S12 -98°; C10-C11-S12-C13 60°; C11-S12-C13-C14 89° | 1.85 |
| 4 | C1-O2-C3-C4 -93°; C3-C4-C5-F6 -163°; C9-C10-C11-S12 90°; C10-C11-S12-C13 177°; C11-S12-C13-C14 -176° | 2.42 |

COc1c(C(F)F)ccc2nc(C(F)F)c(OC(F)(F)F)nc12

| conformer | shape | energy above the lowest (kcal/mol) |
| --- | --- | --- |
| 1 | C1-O2-C3-C4 136°; C3-C4-C5-F6 -79°; N11-C12-C13-F14 -120°; C12-C16-O17-C18 -176°; C16-O17-C18-F19 178° | 0.00 |
| 2 | C1-O2-C3-C4 -135°; C3-C4-C5-F6 -121°; N11-C12-C13-F14 -120°; C12-C16-O17-C18 177°; C16-O17-C18-F19 -178° | 0.25 |
| 3 | C1-O2-C3-C4 -135°; C3-C4-C5-F6 127°; N11-C12-C13-F14 -11°; C12-C16-O17-C18 175°; C16-O17-C18-F19 -59° | 1.78 |
| 4 | C1-O2-C3-C4 136°; C3-C4-C5-F6 62°; N11-C12-C13-F14 -120°; C12-C16-O17-C18 -176°; C16-O17-C18-F19 -63° | 2.47 |